## Bond lengths and angles, computed (isolated molecules, atoms numbered as in the SMILES, hydrogens last)

### CCc1ccc2ccc(S(C)(=O)=O)nc2c1

bond	length (Å)
C1-C2	1.528
C2-C3	1.503
C3:C4	1.421
C4:C5	1.368
C5:C6	1.417
C6:C7	1.412
C7:C8	1.370
C8:C9	1.409
C9-S10	1.789
S10-C11	1.762
S10=O12	1.435
S10=O13	1.432
C9:N14	1.308
N14:C15	1.362
C15:C16	1.415
C16:C3	1.372
C15:C6	1.417
C1-H17	1.090
C1-H18	1.089
C1-H19	1.089
C2-H20	1.090
C2-H21	1.092
C4-H22	1.083
C5-H23	1.082
C7-H24	1.082
C8-H25	1.079
C11-H26	1.085
C11-H27	1.088
C11-H28	1.086
C16-H29	1.082

angle	value (degrees)
C1-C2-C3	111.8
C2-C3-C4	119.4
C2-C3-C16	121.6
C4-C3-C16	119.0
C3-C4-C5	121.4
C4-C5-C6	120.3
C5-C6-C7	123.0
C5-C6-C15	118.7
C7-C6-C15	118.2
C6-C7-C8	119.5
C7-C8-C9	117.2
C8-C9-S10	118.2
C8-C9-N14	126.0
S10-C9-N14	115.8

### C=CCCC(=O)OC(=O)CC#N

bond	length (Å)
C1=C2	1.332
C2-C3	1.498
C3-C4	1.516
C4-C5	1.495
C5=O6	1.197
C5-O7	1.381
O7-C8	1.378
C8=O9	1.188
C8-C10	1.521
C10-C11	1.459
C11#N12	1.155
C1-H13	1.081
C1-H14	1.080
C2-H15	1.084
C3-H16	1.092
C3-H17	1.092
C4-H18	1.092
C4-H19	1.091
C10-H20	1.087
C10-H21	1.089

angle	value (degrees)
C1-C2-C3	126.3
C2-C3-C4	114.1
C3-C4-C5	112.1
C4-C5-O6	127.7
C4-C5-O7	110.4
O6-C5-O7	121.9
C5-O7-C8	119.0
O7-C8-O9	120.2
O7-C8-C10	116.8
O9-C8-C10	122.8
C8-C10-C11	113.2
C10-C11-N12	177.8

### C[C@H]1CCC[C@H]1C(=O)Nc1ccccc1

bond	length (Å)
C1-C2	1.519
C2-C3	1.530
C3-C4	1.539
C4-C5	1.545
C5-C6	1.533
C6-C7	1.515
C7=O8	1.218
C7-N9	1.370
N9-C10	1.405
C10:C11	1.398
C11:C12	1.386
C12:C13	1.391
C13:C14	1.389
C14:C15	1.392
C6-C2	1.546
C15:C10	1.395
C1-H16	1.091
C1-H17	1.091
C1-H18	1.090
C2-H19	1.095
C3-H20	1.090
C3-H21	1.090
C4-H22	1.089
C4-H23	1.087
C5-H24	1.090
C5-H25	1.088
C6-H26	1.092
N9-H27	1.005
C11-H28	1.083
C12-H29	1.081
C13-H30	1.080
C14-H31	1.081
C15-H32	1.076

angle	value (degrees)
C1-C2-C3	113.9
C1-C2-C6	115.9
C3-C2-C6	103.3
C2-C3-C4	105.7
C3-C4-C5	106.0
C4-C5-C6	106.1
C5-C6-C7	111.0
C5-C6-C2	102.9
C7-C6-C2	110.7
C6-C7-O8	122.4
C6-C7-N9	114.0
O8-C7-N9	123.7
C7-N9-C10	128.9
N9-C10-C11	116.9

### C#C[C@H]1C[C@@H](C(N)=O)C(=O)O1

bond	length (Å)
C1#C2	1.204
C2-C3	1.455
C3-C4	1.529
C4-C5	1.518
C5-C6	1.526
C6-N7	1.351
C6=O8	1.215
C5-C9	1.521
C9=O10	1.200
C9-O11	1.346
O11-C3	1.449
C1-H12	1.062
C3-H13	1.091
C4-H14	1.088
C4-H15	1.085
C5-H16	1.094
N7-H17	1.008
N7-H18	1.004

angle	value (degrees)
C1-C2-C3	177.8
C2-C3-C4	114.4
C2-C3-O11	109.5
C4-C3-O11	105.2
C3-C4-C5	101.9
C4-C5-C6	113.7
C4-C5-C9	103.3
C6-C5-C9	115.6
C5-C6-N7	115.1
C5-C6-O8	120.3
N7-C6-O8	124.5
C5-C9-O10	128.0
C5-C9-O11	109.8
O10-C9-O11	122.2

### CCc1cc2ccccc2cc1NCc1cnc[nH]1

bond	length (Å)
C1-C2	1.532
C2-C3	1.505
C3:C4	1.371
C4:C5	1.416
C5:C6	1.415
C6:C7	1.372
C7:C8	1.412
C8:C9	1.372
C9:C10	1.417
C10:C11	1.415
C11:C12	1.380
C12-N13	1.397
N13-C14	1.461
C14-C15	1.492
C15:C16	1.369
C16:N17	1.377
N17:C18	1.311
C18:N19	1.359
C12:C3	1.433
N19:C15	1.378
C10:C5	1.416
C1-H20	1.091
C1-H21	1.089
C1-H22	1.089
C2-H23	1.090
C2-H24	1.093
C4-H25	1.084
C6-H26	1.082
C7-H27	1.081
C8-H28	1.081
C9-H29	1.082
C11-H30	1.082
N13-H31	1.006
C14-H32	1.088
C14-H33	1.088
C16-H34	1.077
C18-H35	1.076
N19-H36	1.006

angle	value (degrees)
C1-C2-C3	112.2
C2-C3-C4	120.1
C2-C3-C12	120.8
C4-C3-C12	119.0
C3-C4-C5	122.6
C4-C5-C6	122.4
C4-C5-C10	118.2
C6-C5-C10	119.5
C5-C6-C7	120.6
C6-C7-C8	120.0
C7-C8-C9	120.5
C8-C9-C10	120.6
C9-C10-C11	122.0
C9-C10-C5	118.8